## Vibrations of FC(F)(F)COCc1ccc(C(F)(F)F)cc1, C10H8F6O, computed (gas phase, harmonic)

Vibrational wavenumbers, cm⁻¹: 4, 13, 28, 33, 70, 118, 138, 193, 228, 250, 301, 324, 365, 383, 407, 417, 442, 478, 522, 540, 550, 585, 602, 643, 653, 678, 746, 773, 832, 844, 861, 865, 949, 976, 988, 996, 1032, 1041, 1090, 1129, 1154, 1180, 1199, 1204, 1209, 1215, 1243, 1291, 1318, 1338, 1346, 1355, 1359, 1402, 1442, 1453, 1487, 1516, 1560, 1632, 1670, 3050, 3064, 3118, 3132, 3185, 3188, 3211, 3214
Zero-point energy: 108.4 kcal/mol
Entropy at 298.15 K (vibrations below 60 cm^-1 counted as 60): 519.4 J/(mol K)
Rotational constants (GHz): 1.094, 0.183, 0.175